# Computed tautomers (isolated molecules, 298.15 K, ±2 kJ/mol)

| tautomer A | tautomer B | ΔH (A to B) (kJ/mol) | ΔG (A to B) (kJ/mol) | B at equilibrium (%) |
| --- | --- | --- | --- | --- |
| N#CC(CCCO)C(=O)O | N#CC(CCCO)=C(O)O | 48 | 53 | <1 |
| N#CCC(CCC(=O)O)C(=O)O | N#CCC(CCC(=O)O)=C(O)O | 72 | 74 | <1 |
| N#CCC(CCC(=O)O)C(=O)O | N#CCC(CC=C(O)O)=C(O)O | 187 | 186 | <1 |
| N#CCC(CCC(=O)O)C(=O)O | N#CCC(CC=C(O)O)C(=O)O | 87 | 88 | <1 |
| N#CCC(C[SiH3])C(=O)O | N#CCC(C[SiH3])=C(O)O | 97 | 96 | <1 |
| N#CCC(N)C(=O)O | N#CC=C(N)C(O)O | 67 | 66 | <1 |
| N#CCC(N)C(=O)O | N#CCC(N)=C(O)O | 81 | 79 | <1 |
| N#CCC(N)C(=O)O | N#CCC(=N)C(O)O | 82 | 80 | <1 |
| N#CCCC(C(=O)O)C(=O)O | N#CCCC(C(=O)O)=C(O)O | 23 | 27 | <1 |
| N#CCCC(CCO)C(=O)O | N#CCCC(CCO)=C(O)O | 79 | 79 | <1 |
| N#Cc1ccc(C(CN)C(=O)O)cc1 | N#Cc1ccc(C(CN)=C(O)O)cc1 | 68 | 72 | <1 |
| N#Cc1ccc(CC(C(=O)O)C(F)F)cc1 | N#Cc1ccc(CC(=C(O)O)C(F)F)cc1 | 90 | 91 | <1 |